**Electron affinities of radicals, computed (gas phase, 298.15 K, machine-learned potential, ±0.5 kcal/mol)**

radical: anion | electron affinity (kcal/mol)
C[C](C)C(=O)CC=O: C[C-](C)C(=O)CC=O | 43.2
C[CH]C(=O)CC(N)=O: C[CH-]C(=O)CC(N)=O | 52.8
CCC(=O)[CH]C(N)=O: CCC(=O)[CH-]C(N)=O | 64.0
CC(C)C(=O)[CH]C=O: CC(C)C(=O)[CH-]C=O | 66.9
CCC(=O)CC([NH])=O: CCC(=O)CC([NH-])=O | 73.7